Conformers, calculated (gas phase, atoms numbered as in the SMILES, hydrogens last, machine-learned potential, ±0.1 kcal/mol):

O/N=C(\Cl)c1ccoc1:

conformer,shape,energy above the lowest (kcal/mol)
1,H10-O1-N2-C3 -179°; N2-C3-C5-C6 0°,0.00
2,H10-O1-N2-C3 0°; N2-C3-C5-C6 0°,1.55
3,H10-O1-N2-C3 -180°; N2-C3-C5-C6 -179°,1.60
4,H10-O1-N2-C3 0°; N2-C3-C5-C6 179°,3.10

O/N=C(/Cl)c1nsnc1S:

conformer,shape,energy above the lowest (kcal/mol)
1,H11-O1-N2-C3 178°; N2-C3-C5-N6 129°; N8-C9-S10-H12 21°,0.00
2,H11-O1-N2-C3 176°; N2-C3-C5-N6 -120°; N8-C9-S10-H12 161°,0.11
3,H11-O1-N2-C3 -2°; N2-C3-C5-N6 3°; N8-C9-S10-H12 -1°; hydrogen bond O1-H···N6 1.76 Å,1.40
4,H11-O1-N2-C3 15°; N2-C3-C5-N6 -31°; N8-C9-S10-H12 -178°; hydrogen bond O1-H···N6 1.84 Å,3.12

O/N=C(\Cl)c1nsnc1S:

conformer,shape,energy above the lowest (kcal/mol)
1,H11-O1-N2-C3 -180°; N2-C3-C5-N6 180°; N8-C9-S10-H12 0°,0.00
2,H11-O1-N2-C3 180°; N2-C3-C5-N6 179°; N8-C9-S10-H12 -180°,0.71
3,H11-O1-N2-C3 0°; N2-C3-C5-N6 -179°; N8-C9-S10-H12 179°,1.11
4,H11-O1-N2-C3 0°; N2-C3-C5-N6 -179°; N8-C9-S10-H12 0°,1.31
5,H11-O1-N2-C3 180°; N2-C3-C5-N6 -42°; N8-C9-S10-H12 9°,3.63

O/N=C(/Cn1ncnn1)C(F)F:

conformer,shape,energy above the lowest (kcal/mol)
1,H13-O1-N2-C3 178°; N2-C3-C4-N5 114°; C3-C4-N5-N6 -43°; N2-C3-C10-F11 -162°,0.00
2,H13-O1-N2-C3 -177°; N2-C3-C4-N5 -111°; C3-C4-N5-N6 -161°; N2-C3-C10-F11 -72°,0.03
3,H13-O1-N2-C3 180°; N2-C3-C4-N5 -118°; C3-C4-N5-N6 64°; N2-C3-C10-F11 -135°,0.05
4,H13-O1-N2-C3 -180°; N2-C3-C4-N5 -116°; C3-C4-N5-N6 -110°; N2-C3-C10-F11 -132°,0.51

O/N=C(/N=C/c1cc[nH]c1)[C@H]1CO1:

conformer,shape,energy above the lowest (kcal/mol)
1,H14-O1-N2-C3 -177°; N2-C3-N4-C5 46°; N4-C5-C6-C7 1°; N2-C3-C11-C12 148°,0.00
2,H14-O1-N2-C3 -177°; N2-C3-N4-C5 46°; N4-C5-C6-C7 -178°; N2-C3-C11-C12 147°,0.60
3,H14-O1-N2-C3 174°; N2-C3-N4-C5 -40°; N4-C5-C6-C7 176°; N2-C3-C11-C12 159°,1.60
4,H14-O1-N2-C3 175°; N2-C3-N4-C5 -48°; N4-C5-C6-C7 -1°; N2-C3-C11-C12 70°,2.78

O/N=C(/N=C\c1cc[nH]c1)[C@H]1CO1:

conformer,shape,energy above the lowest (kcal/mol)
1,H14-O1-N2-C3 -179°; N2-C3-N4-C5 88°; N4-C5-C6-C7 -1°; N2-C3-C11-C12 147°,0.00
2,H14-O1-N2-C3 -177°; N2-C3-N4-C5 90°; N4-C5-C6-C7 174°; N2-C3-C11-C12 146°,0.08
3,H14-O1-N2-C3 172°; N2-C3-N4-C5 -84°; N4-C5-C6-C7 -168°; N2-C3-C11-C12 139°,1.75